Bond dissociation enthalpies, calculated (isolated molecules, 298.15 K, ±0.5 kcal/mol)

COCNC1CCO1

bond: radicals formed, bond dissociation enthalpy (kcal/mol)
C-O: [CH3] + [O]CNC1CCO1, 84.2
C-O: C[O] + [CH2]NC1CCO1, 83.5
C-N: [CH2]OC + [NH]C1CCO1, 85.7
C-N: COC[NH] + [CH]1CCO1, 89.2
C-H: [CH2]OCNC1CCO1 + [H], 96.9
C-H: CO[CH]NC1CCO1 + [H], 95.4
N-H: COC[N]C1CCO1 + [H], 99.3
C-H: COCN[C]1CCO1 + [H], 96.2
C-H: COCNC1[CH]CO1 + [H], 102.5
C-H: COCNC1C[CH]O1 + [H], 95.8

C=CCOCC=CCl

C-C: [CH]=C + [CH2]OCC=CCl, 97.5
C-O: [CH2]C=C + [O]CC=CCl, 71.0
C-O: C=CC[O] + [CH2]C=CCl, 69.4
C-C: [CH2]OCC=C + [CH]=CCl, 98.6
C-Cl: [CH]=CCOCC=C + [Cl], 95.5
C-H: [CH]=CCOCC=CCl + [H], 111.5
C-H: C=[C]COCC=CCl + [H], 109.3
C-H: C=C[CH]OCC=CCl + [H], 81.1
C-H: C=CCO[CH]C=CCl + [H], 80.0
C-H: C=CCOC[C]=CCl + [H], 109.4
C-H: C=CCOCC=[C]Cl + [H], 108.4